Proton affinities of 3-hydroxypyridine, Oc1cccnc1, computed (isolated molecules, 298.15 K, from a machine-learned potential, ±0.4 kcal/mol)

ion formed: atom | proton affinity (kcal/mol)
Oc1ccc[nH+]c1: N | 222.4
[OH2+]c1cccnc1: O | 170.6